**Calculated electron affinities of radicals (gas phase, 298.15 K, ±0.02 eV)**

| radical | anion | electron affinity (eV) |
| --- | --- | --- |
| C=C[C]1CC(F)OC1=O | C=C[C-]1CC(F)OC1=O | 2.159 |